Enthalpies of isomers (computed, isolated molecules, 298.15 K)

C10H16O2 (±0.5 kcal/mol)

isomer: relative enthalpy (kcal/mol)
C=CC[C@@H](C=C)O/C=C\CCO: 54.2
C=C(C)C(=O)/C=C\[C@@H](O)C(C)C: 24.0
C=C[C@H]1CC[C@H](C(=O)OC)CC1: 2.7
C=C[C@@H]1C[C@H](C(C)(C)C)OC1=O: 0.0

C15H21NO2 (±0.3 kcal/mol)

COC(=O)[C@@H]1CCC[C@@H]1Cc1ccccc1CN: 2.5
COC(=O)[C@@H]1CCC[C@H]1Cc1ccccc1CN: 0.0

C16H19NO (±0.8 kcal/mol)

C=C[C@@H](CC#N)C[C@H](C=C)c1ccc(OC)cc1: 37.9
C=C[C@@H](OC/C=C/C(C)C)c1ccc(C#N)cc1: 36.2
C=C(CO/C=C\c1ccc(C#N)cc1)C(C)(C)C: 30.4
Nc1ccc([C@H]2CC[C@H](c3ccco3)CC2)cc1: 0.0

C19H22O2S (±0.3 kcal/mol)

OC[C@@H]1[C@@H]2CCC[C@@H]2CS[C@H]1Oc1ccc2ccccc2c1: 2.7
OC[C@@H]1[C@@H]2CCC[C@H]2CS[C@@H]1Oc1ccc2ccccc2c1: 1.6
OC[C@@H]1[C@@H]2CCC[C@@H]2CS[C@@H]1Oc1ccc2ccccc2c1: 0.8
OC[C@@H]1[C@@H]2CCC[C@H]2CS[C@H]1Oc1ccc2ccccc2c1: 0.0

C12H12O2 (±0.2 kcal/mol)

C=Cc1cccc(/C=C\CC(=O)O)c1: 1.2
C=Cc1cccc(/C=C/CC(=O)O)c1: 0.0

C7H10O3S (±0.2 kcal/mol)

C#CCC/C(O)=C\S(C)(=O)=O: 6.7
C#CCC/C(O)=C/S(C)(=O)=O: 0.0

C5H9FO2 (±0.18 kcal/mol)

COC[C@@H](F)[C@@H]1CO1: 0.0
COC[C@@H](F)[C@H]1CO1: 0.0

C2H2ClN5O (±0.19 kcal/mol)

O/N=C\n1nnc(Cl)n1: 1.0
O/N=C/n1nnc(Cl)n1: 0.0